**Conformers, calculated (isolated molecules, atoms numbered as in the SMILES, hydrogens last, ±0.1 kcal/mol)**

C=CCSSCC(C)=O

conformer	shape	ΔE (kcal/mol)
1	C1-C2-C3-S4 119°; C2-C3-S4-S5 -64°; C3-S4-S5-C6 87°; S4-S5-C6-C7 47°; S5-C6-C7-C8 54°	0.00
2	C1-C2-C3-S4 121°; C2-C3-S4-S5 -63°; C3-S4-S5-C6 100°; S4-S5-C6-C7 -85°; S5-C6-C7-C8 -67°	0.67
3	C1-C2-C3-S4 -107°; C2-C3-S4-S5 -164°; C3-S4-S5-C6 -87°; S4-S5-C6-C7 73°; S5-C6-C7-C8 75°	1.10
4	C1-C2-C3-S4 -107°; C2-C3-S4-S5 58°; C3-S4-S5-C6 89°; S4-S5-C6-C7 -63°; S5-C6-C7-C8 111°	1.15
5	C1-C2-C3-S4 106°; C2-C3-S4-S5 173°; C3-S4-S5-C6 -91°; S4-S5-C6-C7 70°; S5-C6-C7-C8 77°	1.39

C=CCSSCC(F)(F)F

conformer	shape	ΔE (kcal/mol)
1	C1-C2-C3-S4 112°; C2-C3-S4-S5 -56°; C3-S4-S5-C6 -92°; S4-S5-C6-C7 95°; S5-C6-C7-F8 177°	0.00
2	C1-C2-C3-S4 -111°; C2-C3-S4-S5 69°; C3-S4-S5-C6 -93°; S4-S5-C6-C7 -86°; S5-C6-C7-F8 -61°	0.19
3	C1-C2-C3-S4 114°; C2-C3-S4-S5 -62°; C3-S4-S5-C6 -88°; S4-S5-C6-C7 -87°; S5-C6-C7-F8 -60°	1.24
4	C1-C2-C3-S4 104°; C2-C3-S4-S5 169°; C3-S4-S5-C6 -98°; S4-S5-C6-C7 86°; S5-C6-C7-F8 -65°	1.26
5	C1-C2-C3-S4 111°; C2-C3-S4-S5 -68°; C3-S4-S5-C6 93°; S4-S5-C6-C7 179°; S5-C6-C7-F8 60°	1.34

C=CCSSCC1CC1

conformer	shape	ΔE (kcal/mol)
1	C1-C2-C3-S4 -112°; C2-C3-S4-S5 66°; C3-S4-S5-C6 -93°; S4-S5-C6-C7 -177°; S5-C6-C7-C8 -149°	0.00
2	C1-C2-C3-S4 112°; C2-C3-S4-S5 -67°; C3-S4-S5-C6 94°; S4-S5-C6-C7 65°; S5-C6-C7-C8 151°	0.14
3	C1-C2-C3-S4 -111°; C2-C3-S4-S5 64°; C3-S4-S5-C6 92°; S4-S5-C6-C7 -61°; S5-C6-C7-C8 -145°	0.25
4	C1-C2-C3-S4 -114°; C2-C3-S4-S5 68°; C3-S4-S5-C6 -93°; S4-S5-C6-C7 -67°; S5-C6-C7-C8 93°	0.39
5	C1-C2-C3-S4 112°; C2-C3-S4-S5 -66°; C3-S4-S5-C6 -88°; S4-S5-C6-C7 -68°; S5-C6-C7-C8 -152°	0.78

C=CCSSCC1CCC1

conformer	shape	ΔE (kcal/mol)
1	C1-C2-C3-S4 113°; C2-C3-S4-S5 -67°; C3-S4-S5-C6 93°; S4-S5-C6-C7 65°; S5-C6-C7-C8 170°	0.00
2	C1-C2-C3-S4 113°; C2-C3-S4-S5 -68°; C3-S4-S5-C6 93°; S4-S5-C6-C7 66°; S5-C6-C7-C8 169°	0.71
3	C1-C2-C3-S4 110°; C2-C3-S4-S5 -66°; C3-S4-S5-C6 -86°; S4-S5-C6-C7 179°; S5-C6-C7-C8 -69°	1.32
4	C1-C2-C3-S4 -111°; C2-C3-S4-S5 66°; C3-S4-S5-C6 87°; S4-S5-C6-C7 69°; S5-C6-C7-C8 72°	1.33
5	C1-C2-C3-S4 112°; C2-C3-S4-S5 67°; C3-S4-S5-C6 -94°; S4-S5-C6-C7 -68°; S5-C6-C7-C8 -67°	1.35

C=CCSSC[C@@H]1CO1

conformer	shape	ΔE (kcal/mol)
1	C1-C2-C3-S4 112°; C2-C3-S4-S5 -67°; C3-S4-S5-C6 94°; S4-S5-C6-C7 66°; S5-C6-C7-C8 -99°	0.00
2	C1-C2-C3-S4 114°; C2-C3-S4-S5 -63°; C3-S4-S5-C6 -92°; S4-S5-C6-C7 70°; S5-C6-C7-C8 -99°	0.39
3	C1-C2-C3-S4 107°; C2-C3-S4-S5 -62°; C3-S4-S5-C6 -90°; S4-S5-C6-C7 54°; S5-C6-C7-C8 135°	0.53
4	C1-C2-C3-S4 -113°; C2-C3-S4-S5 65°; C3-S4-S5-C6 87°; S4-S5-C6-C7 69°; S5-C6-C7-C8 -97°	0.71
5	C1-C2-C3-S4 112°; C2-C3-S4-S5 -67°; C3-S4-S5-C6 93°; S4-S5-C6-C7 71°; S5-C6-C7-C8 147°	0.94

C=CCSSCCN

conformer	shape	ΔE (kcal/mol)
1	C1-C2-C3-S4 -112°; C2-C3-S4-S5 67°; C3-S4-S5-C6 -94°; S4-S5-C6-C7 -68°; S5-C6-C7-N8 -180°	0.00
2	C1-C2-C3-S4 112°; C2-C3-S4-S5 166°; C3-S4-S5-C6 94°; S4-S5-C6-C7 -62°; S5-C6-C7-N8 -58°	0.35
3	C1-C2-C3-S4 119°; C2-C3-S4-S5 71°; C3-S4-S5-C6 86°; S4-S5-C6-C7 68°; S5-C6-C7-N8 63°	0.40
4	C1-C2-C3-S4 -112°; C2-C3-S4-S5 -65°; C3-S4-S5-C6 95°; S4-S5-C6-C7 67°; S5-C6-C7-N8 63°	0.44
5	C1-C2-C3-S4 112°; C2-C3-S4-S5 -65°; C3-S4-S5-C6 -85°; S4-S5-C6-C7 -68°; S5-C6-C7-N8 179°	0.69